Calculated vibrations (gas phase, harmonic)

NC[C@@H]1O[C@@H](C(F)F)[C@@H](C(=O)O)C[C@@]1(F)CCO, C10H16F3NO4:

Vibrational wavenumbers, cm⁻¹: 31, 38, 50, 58, 85, 103, 114, 123, 165, 176, 201, 212, 224, 249, 256, 280, 293, 308, 328, 363, 380, 430, 468, 494, 510, 523, 553, 563, 609, 636, 663, 752, 793, 812, 823, 861, 869, 899, 930, 955, 970, 986, 1019, 1038, 1073, 1078, 1108, 1124, 1139, 1148, 1157, 1168, 1194, 1198, 1209, 1223, 1236, 1269, 1278, 1286, 1306, 1330, 1345, 1352, 1370, 1380, 1391, 1393, 1398, 1418, 1422, 1437, 1456, 1459, 1485, 1488, 1508, 1532, 1653, 1819, 3017, 3020, 3049, 3060, 3062, 3073, 3082, 3091, 3101, 3106, 3120, 3134, 3512, 3600, 3764, 3857
Zero-point energy: 7.481 eV
Entropy at 298.15 K (vibrations below 60 cm^-1 counted as 60): 577.1 J/(mol K)
Rotational constants (GHz): 0.547, 0.338, 0.286

NC[C@@H]1O[C@@H](C(F)F)[C@H](C(=O)O)C[C@@]1(F)CCO, C10H16F3NO4:

Vibrational wavenumbers, cm⁻¹: 37, 59, 66, 71, 88, 100, 106, 108, 122, 146, 192, 219, 235, 264, 266, 281, 294, 307, 324, 374, 383, 419, 439, 454, 515, 534, 557, 597, 616, 676, 695, 723, 780, 785, 820, 847, 867, 893, 904, 965, 973, 1001, 1014, 1045, 1080, 1093, 1103, 1112, 1120, 1133, 1152, 1157, 1172, 1183, 1204, 1219, 1250, 1282, 1293, 1320, 1336, 1341, 1351, 1356, 1368, 1382, 1402, 1402, 1407, 1412, 1421, 1429, 1435, 1441, 1480, 1490, 1493, 1527, 1669, 1820, 3011, 3036, 3047, 3053, 3070, 3082, 3092, 3095, 3113, 3119, 3124, 3142, 3503, 3592, 3776, 3844
Zero-point energy: 7.482 eV
Entropy at 298.15 K (vibrations below 60 cm^-1 counted as 60): 580.6 J/(mol K)
Rotational constants (GHz): 0.467, 0.325, 0.270

C#C[C@@H](c1ccccc1)c1ccc(OC)cc1, C16H14O:

Vibrational wavenumbers, cm⁻¹: 12, 23, 49, 78, 103, 114, 163, 206, 230, 259, 292, 328, 342, 387, 408, 412, 424, 504, 513, 540, 591, 626, 636, 643, 648, 652, 709, 721, 766, 788, 816, 829, 856, 857, 878, 928, 958, 980, 986, 1003, 1006, 1020, 1032, 1050, 1083, 1099, 1131, 1172, 1183, 1197, 1199, 1206, 1212, 1215, 1262, 1285, 1298, 1338, 1340, 1354, 1366, 1450, 1480, 1488, 1506, 1518, 1530, 1552, 1630, 1635, 1651, 1665, 2170, 3021, 3026, 3088, 3158, 3171, 3173, 3176, 3187, 3192, 3196, 3204, 3207, 3219, 3462
Zero-point energy: 6.823 eV
Entropy at 298.15 K (vibrations below 60 cm^-1 counted as 60): 513.3 J/(mol K)
Rotational constants (GHz): 0.905, 0.257, 0.225

FC(F)(F)OC[C@@H](Cl)[C@@H]1CO1, C5H6ClF3O2:

Vibrational wavenumbers, cm⁻¹: 15, 44, 81, 111, 140, 176, 232, 292, 327, 427, 440, 445, 570, 621, 626, 714, 760, 830, 871, 909, 954, 1013, 1027, 1103, 1130, 1159, 1172, 1196, 1200, 1236, 1265, 1284, 1304, 1320, 1329, 1438, 1466, 1513, 1537, 3064, 3103, 3118, 3129, 3172, 3218
Zero-point energy: 3.167 eV
Entropy at 298.15 K (vibrations below 60 cm^-1 counted as 60): 436.3 J/(mol K)
Rotational constants (GHz): 1.475, 0.546, 0.451

O=C(/C=C(/O)C1CCC1)C[SiH3], C8H14O2Si:

Vibrational wavenumbers, cm⁻¹: 19, 40, 48, 110, 124, 144, 165, 186, 234, 298, 335, 389, 510, 518, 536, 575, 600, 625, 653, 718, 753, 788, 799, 838, 871, 908, 936, 939, 942, 965, 966, 968, 975, 1031, 1050, 1082, 1135, 1165, 1206, 1209, 1225, 1248, 1249, 1259, 1273, 1281, 1322, 1364, 1446, 1474, 1486, 1494, 1519, 1644, 1723, 2248, 2257, 2272, 3053, 3065, 3071, 3081, 3118, 3123, 3126, 3140, 3143, 3149, 3805
Zero-point energy: 5.518 eV
Entropy at 298.15 K (vibrations below 60 cm^-1 counted as 60): 467.2 J/(mol K)
Rotational constants (GHz): 1.941, 0.451, 0.412

CO/C(COc1ccccc1)=N/CF, C10H12FNO2:

Vibrational wavenumbers, cm⁻¹: 25, 38, 64, 112, 142, 161, 188, 193, 244, 260, 298, 322, 408, 420, 474, 506, 518, 566, 572, 623, 703, 714, 766, 798, 837, 894, 906, 981, 999, 1003, 1015, 1044, 1058, 1076, 1104, 1110, 1115, 1127, 1172, 1187, 1200, 1232, 1259, 1265, 1296, 1314, 1349, 1363, 1406, 1445, 1482, 1491, 1492, 1500, 1508, 1511, 1535, 1640, 1652, 1760, 3042, 3061, 3062, 3103, 3117, 3142, 3177, 3186, 3193, 3205, 3212, 3216
Zero-point energy: 5.713 eV
Entropy at 298.15 K (vibrations below 60 cm^-1 counted as 60): 477.3 J/(mol K)
Rotational constants (GHz): 0.964, 0.463, 0.387